## Proton affinities of CC(C)(S)CC1CC1 (computed, gas phase, 298.15 K, ±0.5 kcal/mol)

ion formed: atom, proton affinity (kcal/mol)
CC(C)([SH2+])CC1CC1: S, 199.6